Calculated enthalpies of homolysis (gas phase, 298.15 K, from a machine-learned potential, ±0.5 kcal/mol)

C#CCNS(=O)(=O)CCc1ccccc1:

bond,radicals formed,enthalpy of homolysis (kcal/mol)
C-H,[C]#CCNS(=O)(=O)CCc1ccccc1 + [H],133.1
C-C,[C]#C + [CH2]NS(=O)(=O)CCc1ccccc1,116.5
C-H,C#CCNS(=O)(=O)CCc1cc[c]cc1 + [H],112.7
C-H,C#CCNS(=O)(=O)CCc1c[c]ccc1 + [H],112.6
C-H,C#CCNS(=O)(=O)CCc1[c]cccc1 + [H],112.4
C-C,C#CCNS(=O)(=O)C[CH2] + [c]1ccccc1,102.4
N-H,C#CC[N]S(=O)(=O)CCc1ccccc1 + [H],101.9
C-H,C#CCNS(=O)(=O)[CH]Cc1ccccc1 + [H],99.5
C-H,C#CCNS(=O)(=O)C[CH]c1ccccc1 + [H],88.5
C-H,C#C[CH]NS(=O)(=O)CCc1ccccc1 + [H],82.2
C-C,C#CCNS([CH2])(=O)=O + [CH2]c1ccccc1,80.8
C-S,C#CCN[S](=O)=O + [CH2]Cc1ccccc1,76.1
C-N,C#C[CH2] + [NH]S(=O)(=O)CCc1ccccc1,75.6
N-S,C#CC[NH] + O=[S](=O)CCc1ccccc1,74.6

C#CCNS(=O)(=O)CF:

bond,radicals formed,enthalpy of homolysis (kcal/mol)
C-H,[C]#CCNS(=O)(=O)CF + [H],133.8
C-C,[C]#C + [CH2]NS(=O)(=O)CF,118.4
C-F,C#CCNS([CH2])(=O)=O + [F],109.0
N-H,C#CC[N]S(=O)(=O)CF + [H],104.1
C-H,C#CCNS(=O)(=O)[CH]F + [H],100.6
C-H,C#C[CH]NS(=O)(=O)CF + [H],84.9
C-N,C#C[CH2] + [NH]S(=O)(=O)CF,78.8
N-S,C#CC[NH] + O=[S](=O)CF,76.5
C-S,C#CCN[S](=O)=O + [CH2]F,70.8

C#CCNS(=O)(=O)CN(C)C:

bond,radicals formed,enthalpy of homolysis (kcal/mol)
C-H,[C]#CCNS(=O)(=O)CN(C)C + [H],132.9
C-C,[C]#C + [CH2]NS(=O)(=O)CN(C)C,117.1
N-H,C#CC[N]S(=O)(=O)CN(C)C + [H],101.4
C-H,C#CCNS(=O)(=O)CN([CH2])C + [H],94.1
C-H,C#CCNS(=O)(=O)[CH]N(C)C + [H],89.9
C-H,C#C[CH]NS(=O)(=O)CN(C)C + [H],82.8
C-N,C#CCNS([CH2])(=O)=O + C[N]C,80.6
C-N,C#CCNS(=O)(=O)C[N]C + [CH3],79.5
C-N,C#C[CH2] + CN(C)CS([NH])(=O)=O,75.6
N-S,C#CC[NH] + CN(C)C[S](=O)=O,65.4
C-S,C#CCN[S](=O)=O + [CH2]N(C)C,65.3

C#CCNS(=O)(=O)CNC(C)=O:

bond,radicals formed,enthalpy of homolysis (kcal/mol)
C-H,[C]#CCNS(=O)(=O)CNC(C)=O + [H],133.8
C-C,[C]#C + [CH2]NS(=O)(=O)CNC(C)=O,117.9
N-H,C#CCNS(=O)(=O)C[N]C(C)=O + [H],111.0
N-H,C#CC[N]S(=O)(=O)CNC(C)=O + [H],104.9
C-N,C#CCNS(=O)(=O)C[NH] + C[C]=O,99.0
C-H,C#CCNS(=O)(=O)CNC([CH2])=O + [H],98.5
C-N,C#CCNS([CH2])(=O)=O + CC([NH])=O,98.2
C-H,C#CCNS(=O)(=O)[CH]NC(C)=O + [H],94.2
C-C,C#CCNS(=O)(=O)CN[C]=O + [CH3],90.7
C-H,C#C[CH]NS(=O)(=O)CNC(C)=O + [H],83.5
C-N,C#C[CH2] + CC(=O)NCS([NH])(=O)=O,76.5
N-S,C#CC[NH] + CC(=O)NC[S](=O)=O,74.6
C-S,C#CCN[S](=O)=O + [CH2]NC(C)=O,68.7

C#CCNS(=O)(=O)COC:

bond,radicals formed,enthalpy of homolysis (kcal/mol)
C-H,[C]#CCNS(=O)(=O)COC + [H],133.6
C-C,[C]#C + [CH2]NS(=O)(=O)COC,118.2
N-H,C#CC[N]S(=O)(=O)COC + [H],103.7
C-H,C#CCNS(=O)(=O)CO[CH2] + [H],98.2
C-H,C#CCNS(=O)(=O)[CH]OC + [H],97.2
C-O,C#CCNS([CH2])(=O)=O + C[O],86.1
C-O,C#CCNS(=O)(=O)C[O] + [CH3],85.6
C-H,C#C[CH]NS(=O)(=O)COC + [H],84.4
C-N,C#C[CH2] + COCS([NH])(=O)=O,77.2
N-S,C#CC[NH] + COC[S](=O)=O,73.8
C-S,C#CCN[S](=O)=O + [CH2]OC,69.7

C#CCNS(=O)(=O)COC(C)=O:

bond,radicals formed,enthalpy of homolysis (kcal/mol)
C-H,[C]#CCNS(=O)(=O)COC(C)=O + [H],133.5
C-C,[C]#C + [CH2]NS(=O)(=O)COC(C)=O,118.4
N-H,C#CC[N]S(=O)(=O)COC(C)=O + [H],105.5
C-O,C#CCNS(=O)(=O)C[O] + C[C]=O,100.2
C-H,C#CCNS(=O)(=O)COC([CH2])=O + [H],100.1
C-H,C#CCNS(=O)(=O)[CH]OC(C)=O + [H],99.7
C-C,C#CCNS(=O)(=O)CO[C]=O + [CH3],98.0
C-O,C#CCNS([CH2])(=O)=O + CC([O])=O,87.7
C-H,C#C[CH]NS(=O)(=O)COC(C)=O + [H],84.8
C-N,C#C[CH2] + CC(=O)OCS([NH])(=O)=O,78.4
N-S,C#CC[NH] + CC(=O)OC[S](=O)=O,75.6
C-S,C#CCN[S](=O)=O + [CH2]OC(C)=O,70.9